Bond strengths, calculated (isolated molecules, 298.15 K, some bonds left out, machine-learned potential, ±0.4 kcal/mol)

C=CCCON=O

{"bond": "C-H", "radicals_formed": "[CH]=CCCON=O + hydrogen atom ([H])", "bond_dissociation_enthalpy_kcal_per_mol": 111.2}
{"bond": "C-H", "radicals_formed": "C=[C]CCON=O + hydrogen atom ([H])", "bond_dissociation_enthalpy_kcal_per_mol": 108.2}
{"bond": "C-C", "radicals_formed": "vinyl radical ([CH]=C) + [CH2]CON=O", "bond_dissociation_enthalpy_kcal_per_mol": 101.1}
{"bond": "C-H", "radicals_formed": "C=C[CH]CON=O + hydrogen atom ([H])", "bond_dissociation_enthalpy_kcal_per_mol": 86.8}
{"bond": "C-C", "radicals_formed": "allyl radical ([CH2]C=C) + [CH2]ON=O", "bond_dissociation_enthalpy_kcal_per_mol": 73.2}
{"bond": "C-O", "radicals_formed": "[CH2]CC=C + [O]N=O", "bond_dissociation_enthalpy_kcal_per_mol": 60.2}
{"bond": "N-O", "radicals_formed": "C=CCC[O] + [N]=O", "bond_dissociation_enthalpy_kcal_per_mol": 41.5}

CC(=O)OCON=O

{"bond": "C-H", "radicals_formed": "[CH2]C(=O)OCON=O + hydrogen atom ([H])", "bond_dissociation_enthalpy_kcal_per_mol": 98.6}
{"bond": "C-O", "radicals_formed": "acetyl radical (C[C]=O) + [O]CON=O", "bond_dissociation_enthalpy_kcal_per_mol": 97.3}
{"bond": "C-C", "radicals_formed": "methyl radical ([CH3]) + O=[C]OCON=O", "bond_dissociation_enthalpy_kcal_per_mol": 95.4}
{"bond": "C-O", "radicals_formed": "CC([O])=O + [CH2]ON=O", "bond_dissociation_enthalpy_kcal_per_mol": 88.7}
{"bond": "C-O", "radicals_formed": "[CH2]OC(C)=O + [O]N=O", "bond_dissociation_enthalpy_kcal_per_mol": 61.3}
{"bond": "N-O", "radicals_formed": "CC(=O)OC[O] + [N]=O", "bond_dissociation_enthalpy_kcal_per_mol": 38.8}

CCCON=O

{"bond": "C-H", "radicals_formed": "[CH2]CCON=O + hydrogen atom ([H])", "bond_dissociation_enthalpy_kcal_per_mol": 101.9}
{"bond": "C-H", "radicals_formed": "C[CH]CON=O + hydrogen atom ([H])", "bond_dissociation_enthalpy_kcal_per_mol": 99.4}
{"bond": "C-H", "radicals_formed": "CC[CH]ON=O + hydrogen atom ([H])", "bond_dissociation_enthalpy_kcal_per_mol": 96.9}
{"bond": "C-C", "radicals_formed": "methyl radical ([CH3]) + [CH2]CON=O", "bond_dissociation_enthalpy_kcal_per_mol": 90.9}
{"bond": "C-C", "radicals_formed": "ethyl radical ([CH2]C) + [CH2]ON=O", "bond_dissociation_enthalpy_kcal_per_mol": 87.7}
{"bond": "C-O", "radicals_formed": "[CH2]CC + [O]N=O", "bond_dissociation_enthalpy_kcal_per_mol": 60.5}
{"bond": "N-O", "radicals_formed": "CCC[O] + [N]=O", "bond_dissociation_enthalpy_kcal_per_mol": 41.7}

CCON=O

{"bond": "C-H", "radicals_formed": "[CH2]CON=O + hydrogen atom ([H])", "bond_dissociation_enthalpy_kcal_per_mol": 102.8}
{"bond": "C-C", "radicals_formed": "methyl radical ([CH3]) + [CH2]ON=O", "bond_dissociation_enthalpy_kcal_per_mol": 88.6}
{"bond": "C-O", "radicals_formed": "ethyl radical ([CH2]C) + [O]N=O", "bond_dissociation_enthalpy_kcal_per_mol": 60.1}
{"bond": "N-O", "radicals_formed": "CC[O] + [N]=O", "bond_dissociation_enthalpy_kcal_per_mol": 41.7}

COC(=O)CON=O

{"bond": "C-O", "radicals_formed": "methoxy radical (C[O]) + O=[C]CON=O", "bond_dissociation_enthalpy_kcal_per_mol": 100.4}
{"bond": "C-H", "radicals_formed": "[CH2]OC(=O)CON=O + hydrogen atom ([H])", "bond_dissociation_enthalpy_kcal_per_mol": 99.9}
{"bond": "C-O", "radicals_formed": "methyl radical ([CH3]) + [O]C(=O)CON=O", "bond_dissociation_enthalpy_kcal_per_mol": 89.7}
{"bond": "C-C", "radicals_formed": "CO[C]=O + [CH2]ON=O", "bond_dissociation_enthalpy_kcal_per_mol": 88.3}
{"bond": "C-O", "radicals_formed": "[CH2]C(=O)OC + [O]N=O", "bond_dissociation_enthalpy_kcal_per_mol": 52.8}
{"bond": "N-O", "radicals_formed": "COC(=O)C[O] + [N]=O", "bond_dissociation_enthalpy_kcal_per_mol": 42.3}

CP(C)CON=O

{"bond": "C-H", "radicals_formed": "[CH2]P(C)CON=O + hydrogen atom ([H])", "bond_dissociation_enthalpy_kcal_per_mol": 98.6}
{"bond": "C-H", "radicals_formed": "CP(C)[CH]ON=O + hydrogen atom ([H])", "bond_dissociation_enthalpy_kcal_per_mol": 93.6}
{"bond": "C-P", "radicals_formed": "methyl radical ([CH3]) + C[P]CON=O", "bond_dissociation_enthalpy_kcal_per_mol": 76.0}
{"bond": "C-P", "radicals_formed": "C[P]C + [CH2]ON=O", "bond_dissociation_enthalpy_kcal_per_mol": 69.8}
{"bond": "C-O", "radicals_formed": "[CH2]P(C)C + [O]N=O", "bond_dissociation_enthalpy_kcal_per_mol": 53.5}
{"bond": "N-O", "radicals_formed": "CP(C)C[O] + [N]=O", "bond_dissociation_enthalpy_kcal_per_mol": 34.1}

CS(=O)CON=O

{"bond": "C-H", "radicals_formed": "[CH2]S(=O)CON=O + hydrogen atom ([H])", "bond_dissociation_enthalpy_kcal_per_mol": 102.3}
{"bond": "C-O", "radicals_formed": "[CH2]S(C)=O + [O]N=O", "bond_dissociation_enthalpy_kcal_per_mol": 57.2}
{"bond": "C-S", "radicals_formed": "methyl radical ([CH3]) + O=NOC[S]=O", "bond_dissociation_enthalpy_kcal_per_mol": 56.0}
{"bond": "C-S", "radicals_formed": "C[S]=O + [CH2]ON=O", "bond_dissociation_enthalpy_kcal_per_mol": 49.5}

Cc1ccc(CON=O)cc1

{"bond": "C-H", "radicals_formed": "Cc1c[c]c(CON=O)cc1 + hydrogen atom ([H])", "bond_dissociation_enthalpy_kcal_per_mol": 112.8}
{"bond": "C-H", "radicals_formed": "Cc1[c]cc(CON=O)cc1 + hydrogen atom ([H])", "bond_dissociation_enthalpy_kcal_per_mol": 112.8}
{"bond": "C-C", "radicals_formed": "methyl radical ([CH3]) + O=NOCc1cc[c]cc1", "bond_dissociation_enthalpy_kcal_per_mol": 103.6}
{"bond": "C-C", "radicals_formed": "Cc1cc[c]cc1 + [CH2]ON=O", "bond_dissociation_enthalpy_kcal_per_mol": 100.2}
{"bond": "C-H", "radicals_formed": "[CH2]c1ccc(CON=O)cc1 + hydrogen atom ([H])", "bond_dissociation_enthalpy_kcal_per_mol": 89.6}
{"bond": "C-O", "radicals_formed": "[CH2]c1ccc(C)cc1 + [O]N=O", "bond_dissociation_enthalpy_kcal_per_mol": 46.7}
{"bond": "N-O", "radicals_formed": "Cc1ccc(C[O])cc1 + [N]=O", "bond_dissociation_enthalpy_kcal_per_mol": 41.3}